## Vibrations of NC(=O)/C=C/C=C/C=O, C6H7NO2 (calculated, gas phase, harmonic)

Vibrational wavenumbers, cm⁻¹: 48, 68, 80, 108, 153, 211, 220, 302, 345, 398, 516, 563, 583, 655, 719, 835, 891, 919, 982, 1014, 1034, 1084, 1126, 1181, 1208, 1284, 1319, 1322, 1390, 1423, 1628, 1649, 1691, 1745, 1762, 2923, 3140, 3162, 3176, 3188, 3615, 3757
Zero-point energy: 320 kJ/mol
Entropy at 298.15 K (vibrations below 60 cm^-1 counted as 60): 415.5 J/(mol K)
Rotational constants (GHz): 8.557, 0.483, 0.457